# Bond lengths and angles (computed, gas phase, atoms numbered as in the SMILES, hydrogens last)

## C=C[C@@H](OC/C=C\c1ccncc1)OC(F)(F)F

bond     length (Å)
C1=C2    1.329
C2-C3    1.488
C3-O4    1.378
O4-C5    1.431
C5-C6    1.497
C6=C7    1.339
C7-C8    1.469
C8:C9    1.396
C9:C10   1.387
C10:N11  1.336
N11:C12  1.334
C12:C13  1.390
C3-O14   1.458
O14-C15  1.336
C15-F16  1.342
C15-F17  1.338
C15-F18  1.320
C13:C8   1.394

angle        value (degrees)
C1-C2-C3     122.4
C2-C3-O4     108.5
C2-C3-O14    109.0
O4-C3-O14    107.2
C3-O4-C5     113.8
O4-C5-C6     110.3
C5-C6-C7     127.4
C6-C7-C8     127.0
C7-C8-C9     119.6
C7-C8-C13    123.5
C9-C8-C13    116.9
C8-C9-C10    119.5
C9-C10-N11   123.8
C10-N11-C12  116.5

## C=C[C@@H](OC/C=C/c1ccncc1)S(C)(=O)=O

bond     length (Å)
C1=C2    1.331
C2-C3    1.495
C3-O4    1.395
O4-C5    1.438
C5-C6    1.492
C6=C7    1.338
C7-C8    1.467
C8:C9    1.394
C9:C10   1.390
C10:N11  1.333
N11:C12  1.338
C12:C13  1.386
C3-S14   1.818
S14-C15  1.764
S14=O16  1.435
S14=O17  1.437
C13:C8   1.397

angle        value (degrees)
C1-C2-C3     123.3
C2-C3-O4     111.5
C2-C3-S14    110.0
O4-C3-S14    109.9
C3-O4-C5     115.0
O4-C5-C6     111.5
C5-C6-C7     122.4
C6-C7-C8     126.1
C7-C8-C9     119.5
C7-C8-C13    123.6
C9-C8-C13    116.9
C8-C9-C10    119.5
C9-C10-N11   123.8
C10-N11-C12  116.5

## C=C[C@@H](S)OC/C=C/C

bond   length (Å)
C1=C2  1.331
C2-C3  1.494
C3-S4  1.836
C3-O5  1.397
O5-C6  1.416
C6-C7  1.500
C7=C8  1.332
C8-C9  1.495

angle     value (degrees)
C1-C2-C3  124.0
C2-C3-S4  110.3
C2-C3-O5  109.8
S4-C3-O5  112.9
C3-O5-C6  113.6
O5-C6-C7  113.3
C6-C7-C8  124.9
C7-C8-C9  124.3

## C=C[C@@H](S)OC/C=C\C

bond   length (Å)
C1=C2  1.330
C2-C3  1.490
C3-S4  1.838
C3-O5  1.401
O5-C6  1.430
C6-C7  1.496
C7=C8  1.337
C8-C9  1.497

angle     value (degrees)
C1-C2-C3  123.5
C2-C3-S4  110.9
C2-C3-O5  107.5
S4-C3-O5  112.9
C3-O5-C6  114.2
O5-C6-C7  111.7
C6-C7-C8  126.3
C7-C8-C9  127.4